Calculated electron affinities of radicals (gas phase, 298.15 K, ±0.02 eV)

| radical | anion | electron affinity (eV) |
| --- | --- | --- |
| CC(C)(C)c1nc2ccc(C[O])cc2[nH]1 | CC(C)(C)c1nc2ccc(C[O-])cc2[nH]1 | 2.180 |
| [CH2]C(=O)c1cccnc1OC(C)=O | [CH2-]C(=O)c1cccnc1OC(C)=O | 2.428 |
| [CH2]C(=O)Oc1ncccc1C(C)=O | [CH2-]C(=O)Oc1ncccc1C(C)=O | 2.516 |
| CC(C)(C)C1=Nc2ccc(CO)cc2[N]1 | CC(C)(C)c1nc2ccc(CO)cc2[n-]1 | 3.256 |
| [C]#CC1CC(SC)CO1 | [C-]#CC1CC(SC)CO1 | 3.362 |
| CCC1=Nc2ccc(C#N)cc2[N]1 | CCc1nc2ccc(C#N)cc2[n-]1 | 3.734 |